Effects of one substituent (computed, gas phase, 298.15 K, ±0.6 kcal/mol):

Bond dissociation enthalpy:

| substituent | molecule | product | bond dissociation enthalpy (kcal/mol) |
| --- | --- | --- | --- |
| vinyl | C=CCNC(=O)C(N)C#N | C=C[CH]NC(=O)C(N)C#N + [H] | 80.0 |
| formyl | N#CC(N)C(=O)NCC=O | N#CC(N)C(=O)N[CH]C=O + [H] | 81.1 |
| ethynyl | C#CCNC(=O)C(N)C#N | C#C[CH]NC(=O)C(N)C#N + [H] | 82.4 |
| phenyl | N#CC(N)C(=O)NCc1ccccc1 | N#CC(N)C(=O)N[CH]c1ccccc1 + [H] | 82.6 |
| acetyl | CC(=O)CNC(=O)C(N)C#N | CC(=O)[CH]NC(=O)C(N)C#N + [H] | 82.7 |
| carboxy | N#CC(N)C(=O)NCC(=O)O | N#CC(N)C(=O)N[CH]C(=O)O + [H] | 84.8 |
| cyano | N#CCNC(=O)C(N)C#N | N#C[CH]NC(=O)C(N)C#N + [H] | 85.1 |
| methoxycarbonyl | COC(=O)CNC(=O)C(N)C#N | COC(=O)[CH]NC(=O)C(N)C#N + [H] | 85.1 |
| carbamoyl | N#CC(N)C(=O)NCC(N)=O | N#CC(N)C(=O)N[CH]C(N)=O + [H] | 85.9 |
| nitro | N#CC(N)C(=O)NC[N+](=O)[O-] | N#CC(N)C(=O)N[CH][N+](=O)[O-] + [H] | 89.4 |
| acetamido | CC(=O)NCNC(=O)C(N)C#N | CC(=O)N[CH]NC(=O)C(N)C#N + [H] | 91.5 |
| methylthio | CSCNC(=O)C(N)C#N | CS[CH]NC(=O)C(N)C#N + [H] | 91.5 |
| mercapto | N#CC(N)C(=O)NCS | N#CC(N)C(=O)N[CH]S + [H] | 92.2 |
| cyclopropyl | N#CC(N)C(=O)NCC1CC1 | N#CC(N)C(=O)N[CH]C1CC1 + [H] | 92.3 |
| cyclobutyl | N#CC(N)C(=O)NCC1CCC1 | N#CC(N)C(=O)N[CH]C1CCC1 + [H] | 92.4 |
| dimethylamino | CN(C)CNC(=O)C(N)C#N | CN(C)[CH]NC(=O)C(N)C#N + [H] | 92.5 |
| hydroxy | N#CC(N)C(=O)NCO | N#CC(N)C(=O)N[CH]O + [H] | 92.5 |
| aminomethyl | N#CC(N)C(=O)NCCN | N#CC(N)C(=O)N[CH]CN + [H] | 92.7 |
| methyl | CCNC(=O)C(N)C#N | C[CH]NC(=O)C(N)C#N + [H] | 92.9 |
| amino | N#CC(N)C(=O)NCN | N#CC(N)C(=O)N[CH]N + [H] | 93.1 |
| benzyl | N#CC(N)C(=O)NCCc1ccccc1 | N#CC(N)C(=O)N[CH]Cc1ccccc1 + [H] | 93.3 |
| hydroxymethyl | N#CC(N)C(=O)NCCO | N#CC(N)C(=O)N[CH]CO + [H] | 93.6 |
| ethyl | CCCNC(=O)C(N)C#N | CC[CH]NC(=O)C(N)C#N + [H] | 93.7 |
| H | CNC(=O)C(N)C#N | [CH2]NC(=O)C(N)C#N + [H] | 93.9 |
| isopropyl | CC(C)CNC(=O)C(N)C#N | CC(C)[CH]NC(=O)C(N)C#N + [H] | 94.0 |
| methoxy | COCNC(=O)C(N)C#N | CO[CH]NC(=O)C(N)C#N + [H] | 94.4 |
| tert-butyl | CC(C)(C)CNC(=O)C(N)C#N | CC(C)(C)[CH]NC(=O)C(N)C#N + [H] | 94.7 |
| chloro | N#CC(N)C(=O)NCCl | N#CC(N)C(=O)N[CH]Cl + [H] | 95.4 |
| methylsulfonyl | CS(=O)(=O)CNC(=O)C(N)C#N | CS(=O)(=O)[CH]NC(=O)C(N)C#N + [H] | 95.5 |
| bromo | N#CC(N)C(=O)NCBr | N#CC(N)C(=O)N[CH]Br + [H] | 95.6 |
| trifluoromethyl | N#CC(N)C(=O)NCC(F)(F)F | N#CC(N)C(=O)N[CH]C(F)(F)F + [H] | 95.9 |
| acetoxy | CC(=O)OCNC(=O)C(N)C#N | CC(=O)O[CH]NC(=O)C(N)C#N + [H] | 98.3 |
| fluoro | N#CC(N)C(=O)NCF | N#CC(N)C(=O)N[CH]F + [H] | 98.7 |

| substituent | molecule | product | bond dissociation enthalpy (kcal/mol) |
| --- | --- | --- | --- |
| cyclopropyl | CCCNS(=O)(=O)c1cccc(C2CC2)c1 | CCC[NH] + O=[S](=O)c1cccc(C2CC2)c1 | 73.9 |
| dimethylamino | CCCNS(=O)(=O)c1cccc(N(C)C)c1 | CCC[NH] + CN(C)c1cccc([S](=O)=O)c1 | 74.1 |
| aminomethyl | CCCNS(=O)(=O)c1cccc(CN)c1 | CCC[NH] + NCc1cccc([S](=O)=O)c1 | 74.2 |
| methyl | CCCNS(=O)(=O)c1cccc(C)c1 | CCC[NH] + Cc1cccc([S](=O)=O)c1 | 74.2 |
| methoxy | CCCNS(=O)(=O)c1cccc(OC)c1 | CCC[NH] + COc1cccc([S](=O)=O)c1 | 74.3 |
| amino | CCCNS(=O)(=O)c1cccc(N)c1 | CCC[NH] + Nc1cccc([S](=O)=O)c1 | 74.3 |
| tert-butyl | CCCNS(=O)(=O)c1cccc(C(C)(C)C)c1 | CCC[NH] + CC(C)(C)c1cccc([S](=O)=O)c1 | 74.3 |
| H | CCCNS(=O)(=O)c1ccccc1 | CCC[NH] + O=[S](=O)c1ccccc1 | 74.3 |
| ethyl | CCCNS(=O)(=O)c1cccc(CC)c1 | CCC[NH] + CCc1cccc([S](=O)=O)c1 | 74.3 |
| hydroxymethyl | CCCNS(=O)(=O)c1cccc(CO)c1 | CCC[NH] + O=[S](=O)c1cccc(CO)c1 | 74.3 |
| vinyl | C=Cc1cccc(S(=O)(=O)NCCC)c1 | C=Cc1cccc([S](=O)=O)c1 + CCC[NH] | 74.4 |
| isopropyl | CCCNS(=O)(=O)c1cccc(C(C)C)c1 | CCC[NH] + CC(C)c1cccc([S](=O)=O)c1 | 74.4 |
| acetamido | CCCNS(=O)(=O)c1cccc(NC(C)=O)c1 | CCC[NH] + CC(=O)Nc1cccc([S](=O)=O)c1 | 74.4 |
| methylthio | CCCNS(=O)(=O)c1cccc(SC)c1 | CCC[NH] + CSc1cccc([S](=O)=O)c1 | 74.5 |
| hydroxy | CCCNS(=O)(=O)c1cccc(O)c1 | CCC[NH] + O=[S](=O)c1cccc(O)c1 | 74.5 |
| mercapto | CCCNS(=O)(=O)c1cccc(S)c1 | CCC[NH] + O=[S](=O)c1cccc(S)c1 | 74.7 |
| acetyl | CCCNS(=O)(=O)c1cccc(C(C)=O)c1 | CCC[NH] + CC(=O)c1cccc([S](=O)=O)c1 | 74.7 |
| methoxycarbonyl | CCCNS(=O)(=O)c1cccc(C(=O)OC)c1 | CCC[NH] + COC(=O)c1cccc([S](=O)=O)c1 | 74.8 |
| ethynyl | C#Cc1cccc(S(=O)(=O)NCCC)c1 | C#Cc1cccc([S](=O)=O)c1 + CCC[NH] | 74.8 |
| fluoro | CCCNS(=O)(=O)c1cccc(F)c1 | CCC[NH] + O=[S](=O)c1cccc(F)c1 | 74.9 |
| carboxy | CCCNS(=O)(=O)c1cccc(C(=O)O)c1 | CCC[NH] + O=C(O)c1cccc([S](=O)=O)c1 | 74.9 |
| formyl | CCCNS(=O)(=O)c1cccc(C=O)c1 | CCC[NH] + O=Cc1cccc([S](=O)=O)c1 | 74.9 |
| chloro | CCCNS(=O)(=O)c1cccc(Cl)c1 | CCC[NH] + O=[S](=O)c1cccc(Cl)c1 | 74.9 |
| carbamoyl | CCCNS(=O)(=O)c1cccc(C(N)=O)c1 | CCC[NH] + NC(=O)c1cccc([S](=O)=O)c1 | 74.9 |
| bromo | CCCNS(=O)(=O)c1cccc(Br)c1 | CCC[NH] + O=[S](=O)c1cccc(Br)c1 | 75.0 |
| trifluoromethyl | CCCNS(=O)(=O)c1cccc(C(F)(F)F)c1 | CCC[NH] + O=[S](=O)c1cccc(C(F)(F)F)c1 | 75.2 |
| cyano | CCCNS(=O)(=O)c1cccc(C#N)c1 | CCC[NH] + N#Cc1cccc([S](=O)=O)c1 | 75.5 |
| nitro | CCCNS(=O)(=O)c1cccc([N+](=O)[O-])c1 | CCC[NH] + O=[N+]([O-])c1cccc([S](=O)=O)c1 | 75.6 |
| acetoxy | CCCNS(=O)(=O)c1cccc(OC(C)=O)c1 | CCC[NH] + CC(=O)Oc1cccc([S](=O)=O)c1 | 75.7 |
| methylsulfonyl | CCCNS(=O)(=O)c1cccc(S(C)(=O)=O)c1 | CCC[NH] + CS(=O)(=O)c1cccc([S](=O)=O)c1 | 75.9 |

Proton affinity:

| substituent | molecule | product | proton affinity (kcal/mol) |
| --- | --- | --- | --- |
| H | O=C(O)Nc1cccs1 | OC(=[OH+])Nc1cccs1 | 202.1 |
| hydroxy | O=C(O)N(O)c1cccs1 | OC(=[OH+])N(O)c1cccs1 | 203.1 |
| oxiranyl | O=C(O)N(c1cccs1)C1CO1 | OC(=[OH+])N(c1cccs1)C1CO1 | 205.5 |
| 4-fluorophenyl | O=C(O)N(c1ccc(F)cc1)c1cccs1 | OC(=[OH+])N(c1ccc(F)cc1)c1cccs1 | 207.1 |
| methyl | CN(C(=O)O)c1cccs1 | CN(C(O)=[OH+])c1cccs1 | 207.8 |
| methylsulfinyl | CS(=O)N(C(=O)O)c1cccs1 | CS(=O)N(C(O)=[OH+])c1cccs1 | 208.5 |
| allyl | C=CCN(C(=O)O)c1cccs1 | C=CCN(C(O)=[OH+])c1cccs1 | 209.4 |